Vibrations of CO[C@@](O)(CCc1ccccc1)C1CCC1, C14H20O2, computed (gas phase, harmonic):

Vibrational wavenumbers, cm⁻¹: 31, 42, 55, 88, 120, 124, 148, 164, 199, 215, 255, 309, 318, 357, 374, 404, 410, 415, 453, 501, 552, 578, 599, 628, 656, 713, 745, 763, 775, 788, 864, 871, 902, 916, 921, 946, 947, 963, 991, 992, 1006, 1016, 1020, 1044, 1050, 1068, 1100, 1110, 1126, 1153, 1173, 1184, 1198, 1204, 1205, 1224, 1233, 1236, 1251, 1263, 1265, 1270, 1285, 1295, 1329, 1345, 1355, 1379, 1386, 1438, 1472, 1476, 1482, 1485, 1490, 1496, 1507, 1517, 1522, 1532, 1630, 1652, 3028, 3040, 3049, 3061, 3063, 3066, 3075, 3093, 3100, 3115, 3116, 3128, 3135, 3141, 3168, 3178, 3188, 3196, 3208, 3779
Zero-point energy: 828.4 kJ/mol
Entropy at 298.15 K (vibrations below 60 cm^-1 counted as 60): 519.6 J/(mol K)
Rotational constants (GHz): 1.000, 0.314, 0.294